Relaxed molecules: computed positions (bohr); atoms in the order of the SMILES, hydrogens last

{"atoms": ["C", "S", "O", "C", "C", "C", "O", "Cl", "H", "H", "H", "H", "H", "H", "H"],
 "positions": [[-1.203, -3.594, -1.908], [-2.761, -1.618, 0.372], [-3.596, 0.671, -1.041], [-0.003, -0.969, 2.169], [1.579, 0.995, 2.085], [1.603, 3.305, 0.425], [-0.609, 4.481, -0.07], [3.237, 2.27, -2.498], [0.233, -2.465, -2.854], [-2.652, -4.21, -3.226], [-0.376, -5.21, -0.946], [0.347, -2.477, 3.512], [3.171, 0.908, 3.373], [2.904, 4.686, 1.196], [-1.872, 3.225, -0.59]]}

Bonds of each atom but hydrogen, with their lengths:
C1: S2 3.396, H9 2.057, H10 2.053, H11 2.054
S2: C1 3.396, O3 2.817, C4 3.355
O3: S2 2.817
C4: S2 3.355, C5 2.523, H12 2.049
C5: C4 2.523, C6 2.845, H13 2.050
C6: C5 2.845, O7 2.554, Cl8 3.505, H14 2.048
O7: C6 2.554, H15 1.856
Cl8: C6 3.505

Double bonds: S2=O3, C4=C5

SMILES: C[S@](=O)/C=C\[C@H](O)Cl


{"atoms": ["C", "C", "C", "C", "C", "C", "C", "C", "C", "C", "C", "H", "H", "H", "H", "H", "H", "H", "H", "H", "H", "H", "H", "H", "H"],
 "positions": [[-6.425, -3.153, -3.044], [-4.165, -3.125, -3.342], [-1.42, -3.032, -3.647], [-0.139, -1.261, -1.749], [-1.144, 1.489, -1.842], [-2.078, 2.076, 0.838], [-0.476, 0.351, 2.535], [2.093, 1.34, 2.846], [4.214, 2.158, 3.041], [6.777, 3.151, 3.29], [-0.483, -2.114, 1.005], [-8.415, -3.201, -2.806], [-0.66, -4.94, -3.442], [-0.987, -2.42, -5.569], [1.873, -1.257, -2.194], [0.378, 2.772, -2.365], [-2.65, 1.702, -3.229], [-4.054, 1.518, 1.033], [-1.91, 4.063, 1.338], [-1.329, 0.095, 4.392], [7.258, 3.449, 5.267], [8.149, 1.844, 2.489], [6.961, 4.95, 2.309], [0.964, -3.442, 1.614], [-2.331, -3.009, 1.23]]}

Bonds of each atom but hydrogen, with their lengths:
C1: C2 2.280, H12 2.005
C2: C1 2.280, C3 2.763
C3: C2 2.763, C4 2.895, H13 2.064, H14 2.063
C4: C3 2.895, C5 2.929, C11 2.904, H15 2.061
C5: C4 2.929, C6 2.898, H16 2.058, H17 2.058
C6: C5 2.898, C7 2.902, H18 2.063, H19 2.056
C7: C6 2.902, C8 2.770, C11 2.901, H20 2.060
C8: C7 2.770, C9 2.282
C9: C8 2.282, C10 2.760
C10: C9 2.760, H21 2.056, H22 2.057, H23 2.057
C11: C4 2.904, C7 2.901, H24 2.056, H25 2.066

Triple bonds: C1#C2, C8#C9

SMILES: C#CC[C@H]1CC[C@H](C#CC)C1


{"atoms": ["C", "Si", "C", "C", "C", "C", "F", "C", "F", "H", "H", "H", "H", "H", "H", "H", "H", "H", "H", "H", "H", "H", "H"],
 "positions": [[-4.197, -0.616, -1.089], [-1.577, -0.002, 1.183], [-1.283, 3.454, 1.83], [-2.185, -1.753, 4.188], [1.525, -1.192, -0.132], [2.728, 0.536, -2.067], [0.931, 1.202, -3.885], [4.901, -0.705, -3.413], [6.144, 1.011, -4.941], [-3.902, 0.411, -2.848], [-4.337, -2.623, -1.538], [-6.004, -0.026, -0.289], [-0.946, 4.506, 0.092], [-3.016, 4.182, 2.679], [0.263, 3.851, 3.135], [-2.264, -3.787, 3.86], [-3.985, -1.185, 5.016], [-0.711, -1.397, 5.584], [2.848, -1.429, 1.44], [1.238, -3.068, -0.957], [3.365, 2.3, -1.211], [6.252, -1.434, -2.04], [4.208, -2.238, -4.599]]}

Bonds of each atom but hydrogen, with their lengths:
C1: Si2 3.522, H10 2.058, H11 2.061, H12 2.062
Si2: C1 3.522, C3 3.528, C4 3.531, C5 3.573
C3: Si2 3.528, H13 2.059, H14 2.063, H15 2.062
C4: Si2 3.531, H16 2.062, H17 2.061, H18 2.061
C5: Si2 3.573, C6 2.860, H19 2.068, H20 2.069
C6: C5 2.860, F7 2.642, C8 2.841, H21 2.062
F7: C6 2.642
C8: C6 2.841, F9 2.612, H22 2.060, H23 2.058
F9: C8 2.612

SMILES: C[Si](C)(C)C[C@H](F)CF


{"atoms": ["O", "C", "C", "C", "C", "C", "C", "C", "N", "C", "C", "H", "H", "H", "H", "H", "H", "H", "H", "H"],
 "positions": [[-6.649, 6.439, 1.931], [-4.507, 5.301, 1.116], [-3.952, 2.838, 1.319], [-1.604, 1.801, 0.393], [-0.974, -0.653, 0.586], [1.371, -1.803, -0.309], [1.839, -4.352, 0.178], [4.068, -5.452, -0.666], [5.849, -4.216, -1.95], [5.395, -1.773, -2.418], [3.234, -0.503, -1.66], [-7.729, 5.194, 2.696], [-3.234, 6.641, 0.245], [-5.288, 1.561, 2.208], [-0.308, 3.122, -0.49], [-2.295, -1.933, 1.493], [0.477, -5.473, 1.213], [4.441, -7.429, -0.287], [6.846, -0.78, -3.464], [3.021, 1.472, -2.136]]}

Bonds of each atom but hydrogen, with their lengths:
O1: C2 2.559, H12 1.817
C2: O1 2.559, C3 2.533, H13 2.043
C3: C2 2.533, C4 2.729, H14 2.051
C4: C3 2.729, C5 2.541, H15 2.050
C5: C4 2.541, C6 2.761, H16 2.051
C6: C5 2.761, C7 2.637, C11 2.643
C7: C6 2.637, C8 2.625, H17 2.045
C8: C7 2.625, N9 2.520, H18 2.047
N9: C8 2.520, C10 2.529
C10: N9 2.529, C11 2.619, H19 2.046
C11: C6 2.643, C10 2.619, H20 2.043

Double bonds: C2=C3, C4=C5
Aromatic bonds: C6:C7, C6:C11, C7:C8, C8:N9, N9:C10, C10:C11

SMILES: O/C=C/C=C/c1ccncc1


{"atoms": ["C", "S", "C", "N", "C", "C", "F", "H", "H", "H", "H", "H", "H", "H", "H"],
 "positions": [[3.33, 2.04, -3.654], [2.166, 2.6, -0.519], [-0.317, 0.406, -0.412], [-0.801, -1.005, -2.298], [-1.686, 0.41, 2.096], [-1.576, -2.128, 3.411], [-3.011, -3.886, 2.088], [1.839, 2.376, -5.021], [4.883, 3.353, -3.941], [3.984, 0.103, -3.824], [-2.277, -2.169, -1.889], [-0.864, 1.821, 3.354], [-3.659, 0.925, 1.794], [0.349, -2.846, 3.507], [-2.363, -1.999, 5.309]]}

Bonds of each atom but hydrogen, with their lengths:
C1: S2 3.391, H8 2.051, H9 2.054, H10 2.051
S2: C1 3.391, C3 3.315
C3: S2 3.315, N4 2.405, C5 2.857
N4: C3 2.405, H11 1.924
C5: C3 2.857, C6 2.861, H12 2.061, H13 2.061
C6: C5 2.861, F7 2.627, H14 2.057, H15 2.059
F7: C6 2.627

Double bond: C3=N4

SMILES: CSC(=N)CCF


{"atoms": ["N", "C", "N", "C", "S", "N", "C", "C", "C", "C", "N", "O", "O", "C", "C", "H", "H", "H", "H", "H", "H"],
 "positions": [[-3.19, -6.739, -5.057], [-3.611, -4.619, -5.444], [-3.97, -2.136, -5.704], [-2.937, -0.319, -4.08], [-3.464, 2.675, -4.698], [-1.584, -1.368, -2.188], [-0.22, -0.185, -0.229], [1.826, -1.538, 0.745], [3.232, -0.568, 2.723], [2.564, 1.769, 3.702], [4.05, 2.821, 5.79], [3.412, 4.879, 6.624], [5.83, 1.575, 6.568], [0.53, 3.129, 2.775], [-0.885, 2.148, 0.798], [-4.964, -1.448, -7.173], [-1.344, -3.262, -2.265], [2.321, -3.349, -0.06], [4.825, -1.574, 3.499], [0.058, 4.929, 3.608], [-2.478, 3.177, 0.066]]}

Bonds of each atom but hydrogen, with their lengths:
N1: C2 2.196
C2: N1 2.196, N3 2.522
N3: C2 2.522, C4 2.647, H16 1.902
C4: N3 2.647, S5 3.102, N6 2.552
S5: C4 3.102
N6: C4 2.552, C7 2.664, H17 1.911
C7: N6 2.664, C8 2.639, C15 2.634
C8: C7 2.639, C9 2.613, H18 2.043
C9: C8 2.613, C10 2.620, H19 2.038
C10: C9 2.620, N11 2.770, C14 2.617
N11: C10 2.770, O12 2.310, O13 2.308
O12: N11 2.310
O13: N11 2.308
C14: C10 2.617, C15 2.622, H20 2.039
C15: C7 2.634, C14 2.622, H21 2.033

Double bonds: C4=S5, N11=O12
Triple bond: N1#C2
Aromatic bonds: C7:C8, C7:C15, C8:C9, C9:C10, C10:C14, C14:C15

SMILES: N#CNC(=S)Nc1ccc([N+](=O)[O-])cc1